Distorted molecules: calculated positions (bohr) and forces (hartree/bohr, ±0.00018); atoms in the order of the SMILES, hydrogens last

N[C@@H]1C=CC=CC1=O:

Energy above the relaxed shape: 0.0519 hartree

15
positions, forces
N 1.928 -2.846 2.499 0.0114 0.0017 -0.0363
C 1.095 -1.287 0.287 -0.0002 -0.0603 0.0139
C 2.164 1.227 0.451 -0.0201 0.0332 -0.0235
C 0.915 3.185 -0.647 -0.0009 -0.0097 0.0068
C -1.593 2.871 -1.733 -0.0043 -0.1230 0.0374
C -3.025 0.586 -1.650 0.1149 0.0284 0.0392
C -1.812 -1.679 -0.257 0.1142 0.2268 -0.0691
O -2.801 -3.448 0.215 -0.1106 -0.1971 0.0549
H 1.218 -4.619 2.447 -0.0034 0.0025 -0.0036
H 1.304 -2.027 4.034 -0.0110 0.0114 0.0277
H 1.998 -2.230 -1.383 -0.0069 0.0072 0.0063
H 4.038 1.429 1.137 0.0115 0.0012 0.0084
H 1.714 5.062 -0.712 0.0021 -0.0005 0.0004
H -2.488 4.305 -2.492 -0.0377 0.0766 -0.0389
H -4.778 0.228 -2.301 -0.0588 0.0015 -0.0237

O=P(O)(O)OC[C@@H](O)c1ccccc1:

Energy above the relaxed shape: 0.0828 hartree

25
positions, forces
O -6.683 2.090 -0.167 0.0020 0.0106 0.0168
P -6.262 -0.427 -1.162 -0.0572 -0.0038 -0.0944
O -6.626 -2.661 0.723 0.1080 -0.0718 -0.2301
O -8.337 -1.068 -3.563 0.0113 0.0344 0.0398
O -3.864 -0.846 -2.857 0.0249 -0.0203 0.0422
C -1.448 -1.312 -1.383 -0.0376 -0.0099 0.0076
C -0.424 1.104 -0.463 0.0084 0.0299 0.0273
O -1.780 2.038 1.724 0.0185 -0.0088 -0.0134
C 2.293 0.668 0.339 0.0044 0.0050 -0.0491
C 4.207 0.649 -1.489 0.0229 0.0178 -0.0153
C 6.812 0.371 -0.868 -0.0706 -0.0244 0.0633
C 7.458 -0.314 1.638 -0.0499 0.0320 0.0278
C 5.499 -0.092 3.617 0.0045 -0.0157 -0.0821
C 2.962 0.252 2.734 0.0050 -0.0048 0.1002
H -7.211 -2.256 2.080 -0.0991 0.0678 0.2315
H -9.375 0.479 -3.913 0.0217 -0.0286 0.0108
H -1.793 -2.676 0.235 0.0025 0.0160 -0.0217
H -0.165 -2.061 -2.705 0.0100 -0.0149 -0.0184
H -0.349 2.517 -2.003 -0.0069 -0.0056 0.0061
H -3.451 2.554 1.245 -0.0065 0.0036 -0.0058
H 3.787 1.149 -3.480 -0.0007 -0.0064 0.0142
H 8.085 0.206 -2.267 0.0446 0.0012 -0.0467
H 9.368 -0.631 2.186 0.0110 -0.0040 0.0011
H 5.842 -0.594 5.528 0.0048 0.0011 0.0125
H 1.418 0.294 4.246 0.0239 -0.0003 -0.0245